Reaction thermochemistry, calculated (isolated molecules, 298.15 K, machine-learned potential, ±2 kJ/mol):

reaction: type, reaction enthalpy (kJ/mol), ΔG (kJ/mol)
- CCN=CCC=O + O → CCN=CCC(O)O: hydration of the carbonyl group, -43, 7
- CCCC#CCC(C)C + ClCl → CCCC#CCC(C)(C)Cl + Cl: chlorination of a saturated carbon, -141, -136